Heats of reaction (computed, isolated molecules, 298.15 K, ±3 kJ/mol)

reaction: type | reaction enthalpy (kJ/mol)
OCc1ccccc1CO + chlorine, ClCl → OCc1cccc(Cl)c1CO + hydrogen chloride, Cl: chlorination of the aromatic ring | -119.8
OCc1ccccc1CO + methane, C → methanol, CO + Cc1ccccc1CO: exchange of groups with methane | 27.3